## Computed tautomers (isolated molecules, 298.15 K, ±3 kJ/mol)

tautomer A: tautomer B; ΔH (A to B) (kJ/mol); ΔG (A to B) (kJ/mol); B at equilibrium (%)
Cc1nc(=O)[nH]n1C=C(O)c1cnc[nH]1: Cc1nc(O)nn1CC(=O)c1cnc[nH]1; -77.7; -77.1; >99
Cc1nc(O)nn1C=C(O)c1cnc[nH]1: Cc1nc(O)nn1CC(=O)c1cnc[nH]1; -21.7; -21.5; >99
C=C1NC(O)=NN1CC(O)=C1C=NC=N1: Cc1nc(O)nn1CC(=O)c1cnc[nH]1; -188.8; -190.1; >99
C=C1NC(O)=NN1CC(=O)C1C=NC=N1: Cc1nc(O)nn1CC(=O)c1cnc[nH]1; -214.3; -213.3; >99